Geometry and vibrations (computed, gas phase, Å, at the energy minimum):

C#CCC(=C)CO/C=C/O, C8H10O2

20
C#CCC(=C)CO/C=C/O
H 1.3243 0.4620 -1.4912
H -2.5410 1.2100 -0.3687
C -0.4606 0.9397 -0.4444
H -0.6171 -1.7546 2.5569
H 0.9269 -3.1630 0.2739
C 0.3814 -2.3729 0.7724
H 1.5617 1.5353 -0.1392
O 0.1167 -3.6365 2.7843
C -0.4410 -0.1815 0.5461
H 0.0947 0.1216 1.4548
H -1.6072 2.3838 -1.4585
C 0.8890 2.4712 -1.8847
C 0.8956 1.3263 -0.9810
C -1.5983 1.5449 -0.7781
C -0.0671 -2.5106 2.0224
H -1.4591 -0.4672 0.8234
H 0.6042 -4.2865 2.2732
C 0.8800 3.4161 -2.6323
H 0.8817 4.2468 -3.2930
O 0.2354 -1.2847 -0.0363

Frequencies (harmonic, cm-1): 41, 58, 77, 127, 161, 182, 211, 281, 325, 354, 364, 391, 412, 490, 560, 644, 657, 683, 736, 792, 856, 911, 938, 956, 982, 997, 1013, 1054, 1125, 1206, 1238, 1254, 1279, 1292, 1343, 1378, 1405, 1405, 1457, 1473, 1514, 1714, 1722, 2181, 2984, 3033, 3051, 3077, 3153, 3188, 3246, 3247, 3464, 3833
Zero-point energy: 4.371 eV
Entropy at 298.15 K (vibrations below 60 cm^-1 counted as 60): 437.7 J/(mol K)
Rotational constants (GHz): 4.620, 0.474, 0.445

C#CCC(=C)CO/C=C/OC(C)=O, C10H12O3

25
C#CCC(=C)CO/C=C/OC(C)=O
H -1.2256 -0.5172 2.8569
C -0.5283 1.0068 -0.9662
H -0.4275 0.4488 -5.7365
H 1.4835 -0.1609 0.2972
O -0.2046 1.0347 0.3478
C 0.5283 -0.0895 0.8224
O 0.2381 -1.7829 -3.6963
H -1.1007 1.8720 -1.2647
H -0.6653 -1.2897 -6.0429
C -0.1529 0.3826 5.7289
C 0.7425 0.0714 2.2938
H -1.9596 -0.3023 -5.3179
H 2.8278 -0.1522 2.1945
C -0.2050 0.0521 -1.8383
H -0.0126 0.4222 6.7802
C 1.9608 -0.0098 2.8241
C -0.5198 0.2843 3.0926
C -0.3563 -0.7866 -4.0082
O -0.6396 0.2206 -3.1465
C -0.8859 -0.4680 -5.3719
H 2.1113 0.0569 3.8918
C -0.3227 0.3404 4.5367
H -0.0515 -0.9973 0.6164
H 0.3595 -0.8433 -1.6469
H -0.9940 1.2068 2.7530

Frequencies (harmonic, cm-1): 22, 32, 48, 56, 78, 82, 98, 155, 179, 204, 234, 324, 360, 370, 376, 409, 417, 494, 560, 600, 644, 646, 657, 689, 732, 796, 856, 938, 939, 940, 957, 983, 995, 1013, 1017, 1052, 1071, 1154, 1237, 1241, 1256, 1277, 1281, 1318, 1340, 1380, 1406, 1412, 1458, 1473, 1481, 1488, 1512, 1714, 1723, 1809, 2181, 2993, 3032, 3062, 3068, 3076, 3143, 3153, 3185, 3219, 3247, 3264, 3464
Zero-point energy: 5.398 eV
Entropy at 298.15 K (vibrations below 60 cm^-1 counted as 60): 514.6 J/(mol K)
Rotational constants (GHz): 2.933, 0.233, 0.226

C#CCC(=C)CO/C=C\OC(C)=O, C10H12O3

25
C#CCC(=C)CO/C=C\OC(C)=O
C 1.8959 1.9472 -0.0393
C 1.7828 -1.7581 1.1015
H 2.7189 2.5525 -0.4014
C -1.8315 -0.5298 0.8910
H -3.3368 0.6940 -1.7814
H -1.5675 0.4330 1.3323
C 0.7415 2.0649 -0.9850
O -0.3638 1.4712 -0.4551
C 2.8398 -2.2165 0.7480
H -2.3661 -1.1092 1.6449
O 0.7607 2.5883 -2.0638
C -0.5858 -1.2625 0.4750
H 0.6602 -0.1344 1.7769
O -2.7702 -0.3410 -0.1547
H -1.4847 2.1245 -2.0958
H 3.7702 -2.6277 0.4441
C -1.4852 1.4373 -1.2671
H -1.3001 -1.9230 -1.3811
C -2.5190 0.6142 -1.0817
C 0.5067 -1.1847 1.5134
H 0.4348 -2.4224 -0.9455
H 1.6004 2.2665 0.9576
C -0.4782 -1.9095 -0.6809
H 0.1719 -1.6781 2.4307
H 2.2050 0.9033 0.0172

Frequencies (harmonic, cm-1): 28, 36, 52, 91, 106, 126, 141, 154, 180, 253, 276, 318, 327, 374, 406, 415, 452, 525, 602, 616, 644, 649, 657, 704, 756, 767, 892, 905, 912, 934, 945, 954, 983, 993, 1014, 1064, 1070, 1083, 1173, 1224, 1247, 1259, 1317, 1347, 1369, 1403, 1413, 1429, 1442, 1469, 1486, 1491, 1502, 1718, 1738, 1818, 2180, 3022, 3045, 3054, 3056, 3089, 3133, 3161, 3180, 3218, 3254, 3255, 3462
Zero-point energy: 5.415 eV
Entropy at 298.15 K (vibrations below 60 cm^-1 counted as 60): 496.1 J/(mol K)
Rotational constants (GHz): 0.879, 0.708, 0.449

C#CCC(=C)CO/C=C/P(C)C, C10H15OP

27
C#CCC(=C)CO/C=C/P(C)C
C -1.6999 -4.0065 -4.0052
H 2.8524 2.0405 2.7996
H 1.6224 -0.8472 -3.1706
H -0.7428 3.5563 3.8518
C 0.3538 0.8709 1.4683
H -0.6888 3.4961 2.0800
C 0.1016 -0.4698 -0.9960
H -2.1933 -1.6766 -1.8752
H 1.8779 3.2739 1.9743
H -1.7916 2.4354 2.9805
C -0.8062 2.8981 2.9853
O 0.1258 -1.1951 0.2301
H 0.2310 -1.0989 2.2289
C -1.5264 -3.2420 -3.0902
H -0.7278 0.2456 -0.9627
C 1.9619 2.6622 2.8742
H -1.8596 -4.6851 -4.8055
C 0.2397 -0.4595 1.3560
H 1.0340 0.0842 -1.1195
H -1.2408 -2.8809 -1.0493
H 0.5952 -2.1704 -3.9661
C 0.7558 -1.4926 -3.1404
H 0.3691 1.5123 0.5932
C -1.3140 -2.3184 -1.9815
P 0.4844 1.5947 3.1166
H 2.0759 3.3193 3.7364
C -0.0895 -1.4466 -2.1129

Frequencies (harmonic, cm-1): 26, 40, 47, 84, 93, 105, 158, 173, 200, 203, 234, 257, 278, 323, 332, 360, 380, 407, 493, 516, 631, 643, 656, 693, 722, 729, 796, 833, 845, 860, 888, 938, 941, 956, 968, 980, 983, 997, 1010, 1049, 1196, 1238, 1251, 1259, 1281, 1314, 1328, 1359, 1379, 1403, 1456, 1466, 1468, 1474, 1476, 1481, 1510, 1651, 1715, 2181, 3001, 3022, 3024, 3030, 3070, 3076, 3109, 3110, 3128, 3129, 3146, 3152, 3192, 3246, 3464
Zero-point energy: 6.051 eV
Entropy at 298.15 K (vibrations below 60 cm^-1 counted as 60): 515.3 J/(mol K)
Rotational constants (GHz): 2.539, 0.242, 0.234